Relaxed molecules, calculated positions (Å). Atoms in the order of the SMILES, hydrogens last

## CC(=O)c1ccnc(C(F)(F)F)n1

atom x y z
C1 -0.509 0.885 2.606
C2 -1.446 0.510 1.501
O3 -2.652 0.548 1.600
C4 -0.838 0.066 0.192
C5 -1.653 -0.308 -0.867
C6 -1.017 -0.708 -2.032
N7 0.314 -0.725 -2.146
C8 0.984 -0.334 -1.071
C9 2.500 -0.381 -1.181
F10 3.075 0.484 -0.353
F11 2.906 -0.103 -2.414
F12 2.945 -1.603 -0.870
N13 0.495 0.054 0.099
H14 0.138 1.700 2.283
H15 0.147 0.047 2.838
H16 -1.085 1.175 3.477
H17 -2.727 -0.282 -0.765
H18 -1.578 -1.023 -2.902

Double bond: C2=O3
Aromatic bonds: C4:C5, C4:N13, C5:C6, C6:N7, N7:C8, C8:N13

Angles: C1–C2–O3 124°, C1–C2–C4 117°, O3–C2–C4 119°, C2–C4–C5 120°, C2–C4–N13 118°, C5–C4–N13 122°, C4–C5–C6 117°, C5–C6–N7 122°, C6–N7–C8 116°, N7–C8–C9 116°, N7–C8–N13 128°, C9–C8–N13 116°, C8–C9–F10 111°, C8–C9–F11 111°, C8–C9–F12 110°, F10–C9–F11 108°, F10–C9–F12 108°, F11–C9–F12 108°, C4–N13–C8 116°

## C#CC/C=C\c1ccc(F)cc1

atom x y z
C1 0.176 2.603 2.914
C2 0.841 1.805 2.303
C3 1.616 0.813 1.555
C4 1.138 -0.593 1.802
C5 0.377 -1.322 0.979
C6 -0.205 -0.896 -0.304
C7 -0.254 -1.805 -1.367
C8 -0.793 -1.451 -2.596
C9 -1.302 -0.174 -2.746
F10 -1.833 0.177 -3.930
C11 -1.299 0.747 -1.716
C12 -0.749 0.378 -0.494
H13 -0.404 3.309 3.454
H14 1.567 1.049 0.492
H15 2.663 0.892 1.854
H16 1.468 -1.046 2.729
H17 0.172 -2.347 1.266
H18 0.146 -2.801 -1.230
H19 -0.827 -2.144 -3.423
H20 -1.727 1.726 -1.870
H21 -0.773 1.080 0.328

Double bond: C4=C5
Triple bond: C1#C2
Aromatic bonds: C6:C7, C6:C12, C7:C8, C8:C9, C9:C11, C11:C12

Angles: C1–C2–C3 178°, C2–C3–C4 112°, C3–C4–C5 126°, C4–C5–C6 127°, C5–C6–C7 119°, C5–C6–C12 122°, C7–C6–C12 118°, C6–C7–C8 121°, C7–C8–C9 118°, C8–C9–F10 119°, C8–C9–C11 122°, F10–C9–C11 119°, C9–C11–C12 119°, C6–C12–C11 121°